Proton affinities of CNCC(C)(C)C(O)C(=O)COB(O)n1nnnc1Cl, calculated (gas phase, 298.15 K, ±0.03 eV)

| ion formed | atom | proton affinity (eV) |
| --- | --- | --- |
| C[NH2+]CC(C)(C)C(O)C(=O)COB(O)n1nnnc1Cl | N | 9.497 |
| CNCC(C)(C)C(O)C(=[OH+])COB(O)n1nnnc1Cl | O | 8.656 |